**Calculated conformers (isolated molecules, atoms numbered as in the SMILES, hydrogens last, machine-learned potential, ±0.1 kcal/mol)**

NCN(c1ccccc1)c1cnc(N)cc1NO

conformer  shape                                                                                          ΔE (kcal/mol)
1          H19-N1-C2-N3 -56°; N1-C2-N3-C4 73°; C2-N3-C4-C5 7°; C2-N3-C10-C11 93°; N12-C13-N14-H29 -18°    0.00
2          H19-N1-C2-N3 -56°; N1-C2-N3-C4 74°; C2-N3-C4-C5 1°; C2-N3-C10-C11 -98°; N12-C13-N14-H29 -154°  1.45
3          H19-N1-C2-N3 180°; N1-C2-N3-C4 73°; C2-N3-C4-C5 -3°; C2-N3-C10-C11 -84°; N12-C13-N14-H29 -19°  1.61
4          H19-N1-C2-N3 61°; N1-C2-N3-C4 73°; C2-N3-C4-C5 -3°; C2-N3-C10-C11 -84°; N12-C13-N14-H29 154°   1.76
5          H19-N1-C2-N3 -70°; N1-C2-N3-C4 -73°; C2-N3-C4-C5 0°; C2-N3-C10-C11 -93°; N12-C13-N14-H29 154°  2.28

NCN(c1cnnc([N+](=O)[O-])c1)S(=O)(=O)c1cc(Cl)cc(S)c1N

conformer  shape                                                                                                                                                            ΔE (kcal/mol)
1          H25-N1-C2-N3 62°; N1-C2-N3-C4 139°; C2-N3-C4-C5 -141°; N7-C8-N9-O10 -147°; C2-N3-S13-O14 39°; hydrogen bond N1-H···O14 2.30 Å; hydrogen bond N24-H···O15 2.03 Å  0.00
2          H25-N1-C2-N3 -150°; N1-C2-N3-C4 71°; C2-N3-C4-C5 136°; N7-C8-N9-O10 -168°; C2-N3-S13-O14 -33°; hydrogen bond N24-H···O14 1.98 Å                                  1.76
3          H25-N1-C2-N3 -63°; N1-C2-N3-C4 92°; C2-N3-C4-C5 51°; N7-C8-N9-O10 12°; C2-N3-S13-O14 169°; hydrogen bond N24-H···O14 2.09 Å                                      2.73
4          H25-N1-C2-N3 58°; N1-C2-N3-C4 59°; C2-N3-C4-C5 35°; N7-C8-N9-O10 -169°; C2-N3-S13-O14 171°; hydrogen bond N24-H···O14 1.99 Å                                     3.17
5          H25-N1-C2-N3 67°; N1-C2-N3-C4 -58°; C2-N3-C4-C5 -33°; N7-C8-N9-O10 167°; C2-N3-S13-O14 -165°; hydrogen bond N24-H···O15 2.01 Å                                   3.72

NCN1[C@@H](CCO)C[C@@H]2CCO[C@@]21O

conformer  shape                                                                                                                        ΔE (kcal/mol)
1          H15-N1-C2-N3 78°; N1-C2-N3-C4 49°; N3-C4-C5-C6 56°; C4-C5-C6-O7 -65°; C5-C6-O7-H24 52°; hydrogen bond O7-H···N3 2.05 Å       0.00
2          H15-N1-C2-N3 76°; N1-C2-N3-C4 -170°; N3-C4-C5-C6 173°; C4-C5-C6-O7 59°; C5-C6-O7-H24 62°; hydrogen bond O14-H···N1 2.02 Å    0.37
3          H15-N1-C2-N3 -64°; N1-C2-N3-C4 -112°; N3-C4-C5-C6 65°; C4-C5-C6-O7 -59°; C5-C6-O7-H24 43°; hydrogen bond O7-H···N3 2.05 Å    1.33
4          H15-N1-C2-N3 80°; N1-C2-N3-C4 56°; N3-C4-C5-C6 -50°; C4-C5-C6-O7 75°; C5-C6-O7-H24 -39°; hydrogen bond O7-H···N3 2.04 Å      2.01
5          H15-N1-C2-N3 76°; N1-C2-N3-C4 -172°; N3-C4-C5-C6 -103°; C4-C5-C6-O7 176°; C5-C6-O7-H24 60°; hydrogen bond O14-H···N1 2.00 Å  2.09

NC[N@@]1[C@@H]2[C@@H](C(F)F)[C@H]3CCN[C@@H]3[C@@]21Oc1ccc(CNN)cc1

conformer  shape                                                                                               ΔE (kcal/mol)
1          H25-N1-C2-N3 -66°; N1-C2-N3-C4 87°; C4-C5-C6-F7 -63°; C13-C14-O15-C16 -77°; C14-O15-C16-C17 -4°     0.00
2          H25-N1-C2-N3 -65°; N1-C2-N3-C4 88°; C4-C5-C6-F7 63°; C13-C14-O15-C16 -77°; C14-O15-C16-C17 175°     0.19
3          H25-N1-C2-N3 53°; N1-C2-N3-C4 87°; C4-C5-C6-F7 62°; C13-C14-O15-C16 -77°; C14-O15-C16-C17 177°      0.75
4          H25-N1-C2-N3 -66°; N1-C2-N3-C4 88°; C4-C5-C6-F7 62°; C13-C14-O15-C16 -77°; C14-O15-C16-C17 -3°      0.83
5          H25-N1-C2-N3 -83°; N1-C2-N3-C4 -19°; C4-C5-C6-F7 -179°; C13-C14-O15-C16 -77°; C14-O15-C16-C17 177°  1.46

NC[N@@]1[C@H]2[C@@H](C(F)F)[C@@H]3CCN[C@H]3[C@]21Oc1ccc(CNN)cc1

conformer  shape                                                                                             ΔE (kcal/mol)
1          H25-N1-C2-N3 58°; N1-C2-N3-C4 152°; C4-C5-C6-F7 65°; C13-C14-O15-C16 90°; C14-O15-C16-C17 -11°    0.00
2          H25-N1-C2-N3 49°; N1-C2-N3-C4 91°; C4-C5-C6-F7 62°; C13-C14-O15-C16 88°; C14-O15-C16-C17 172°     0.45
3          H25-N1-C2-N3 49°; N1-C2-N3-C4 88°; C4-C5-C6-F7 -58°; C13-C14-O15-C16 87°; C14-O15-C16-C17 -8°     1.78
4          H25-N1-C2-N3 177°; N1-C2-N3-C4 52°; C4-C5-C6-F7 -178°; C13-C14-O15-C16 87°; C14-O15-C16-C17 174°  1.94
5          H25-N1-C2-N3 57°; N1-C2-N3-C4 151°; C4-C5-C6-F7 -57°; C13-C14-O15-C16 93°; C14-O15-C16-C17 -15°   2.22

NCN1C[C@@H](S)[C@@H]2CCCC[C@@H]21

conformer  shape                                                                                         ΔE (kcal/mol)
1          H13-N1-C2-N3 52°; N1-C2-N3-C4 66°; C4-C5-S6-H20 -176°; C5 on C7 equatorial; N3 on C12 axial   0.00
2          H13-N1-C2-N3 52°; N1-C2-N3-C4 67°; C4-C5-S6-H20 -55°; C5 on C7 equatorial; N3 on C12 axial    0.50
3          H13-N1-C2-N3 97°; N1-C2-N3-C4 -64°; C4-C5-S6-H20 56°; C5 on C7 equatorial; N3 on C12 axial    1.32
4          H13-N1-C2-N3 -55°; N1-C2-N3-C4 150°; C4-C5-S6-H20 60°; C5 on C7 equatorial; N3 on C12 axial   1.53
5          H13-N1-C2-N3 -59°; N1-C2-N3-C4 -64°; C4-C5-S6-H20 -68°; C5 on C7 axial; N3 on C12 equatorial  1.79